Computed positions (Å), displacements from the relaxed shape (Å), forces (eV/Å, ±0.009) and work on the way back, half of force times distance (eV), distorted molecules. Atoms in the order of the SMILES, hydrogens last

# C=CO[C@H](/C=C/N(C)C)CN

| atom | x (Å) | y (Å) | z (Å) | dx (Å) | dy (Å) | dz (Å) | Fx (eV/Å) | Fy (eV/Å) | Fz (eV/Å) | work (eV) |
| --- | --- | --- | --- | --- | --- | --- | --- | --- | --- | --- |
| C1 | 2.56 | 1.19 | -0.59 | 0.03 | 0.02 | 0.00 | -1.66 | -1.81 | 0.50 | 0.04 |
| C2 | 1.73 | 2.14 | -0.09 | -0.08 | -0.02 | -0.03 | 3.27 | 0.65 | -1.66 | 0.11 |
| O3 | 0.72 | 2.04 | 0.72 | -0.02 | -0.04 | -0.05 | -1.34 | 1.02 | 1.08 | 0.03 |
| C4 | 0.27 | 0.77 | 1.16 | -0.02 | 0.00 | 0.00 | 1.01 | -1.53 | -1.18 | 0.01 |
| C5 | -0.55 | 0.15 | 0.02 | -0.02 | 0.02 | -0.07 | 2.12 | 0.15 | 2.78 | 0.12 |
| C6 | -0.31 | -1.08 | -0.37 | -0.05 | 0.02 | 0.00 | 2.82 | -2.95 | 0.82 | 0.10 |
| N7 | -1.05 | -1.89 | -1.20 | -0.04 | -0.05 | 0.06 | 2.16 | -1.42 | -0.72 | 0.03 |
| C8 | -0.18 | -2.73 | -2.15 | 0.08 | -0.01 | -0.02 | -5.18 | -0.95 | 0.22 | 0.20 |
| C9 | -2.04 | -1.23 | -1.88 | 0.07 | -0.06 | 0.02 | -2.66 | 2.83 | -0.33 | 0.18 |
| C10 | -0.49 | 1.02 | 2.42 | 0.02 | 0.02 | -0.01 | -2.99 | -2.17 | -0.33 | 0.05 |
| N11 | 0.31 | 1.53 | 3.41 | -0.04 | -0.03 | -0.06 | 3.70 | 4.61 | 1.69 | 0.19 |
| H12 | 3.38 | 1.42 | -1.21 | 0.02 | -0.02 | 0.01 | 0.38 | 0.46 | -0.28 | 0.00 |
| H13 | 2.31 | 0.10 | -0.50 | 0.00 | -0.03 | -0.05 | 0.37 | 1.22 | 0.07 | 0.02 |
| H14 | 2.06 | 3.17 | -0.33 | 0.02 | -0.02 | -0.08 | -0.88 | -0.67 | 0.50 | 0.02 |
| H15 | 1.19 | 0.17 | 1.44 | 0.03 | 0.01 | 0.03 | -0.89 | 0.35 | -0.48 | 0.02 |
| H16 | -1.36 | 0.69 | -0.23 | 0.01 | -0.02 | 0.05 | -2.26 | 1.50 | -1.02 | 0.05 |
| H17 | 0.62 | -1.64 | 0.06 | 0.01 | -0.01 | 0.05 | -1.70 | 1.17 | -0.76 | 0.03 |
| H18 | 0.22 | -2.10 | -2.89 | -0.02 | 0.08 | 0.05 | 0.87 | 0.45 | -0.88 | 0.01 |
| H19 | -0.93 | -3.55 | -2.64 | 0.00 | -0.09 | -0.07 | 1.84 | 2.10 | 0.97 | 0.13 |
| H20 | 0.45 | -3.27 | -1.54 | -0.05 | -0.02 | 0.01 | 1.81 | -0.86 | 0.84 | 0.03 |
| H21 | -2.60 | -1.86 | -2.50 | 0.06 | 0.02 | 0.01 | -0.51 | -1.03 | -0.92 | 0.03 |
| H22 | -1.78 | -0.32 | -2.48 | 0.00 | 0.02 | 0.06 | 0.59 | -0.56 | 0.05 | 0.00 |
| H23 | -2.80 | -0.79 | -1.20 | -0.01 | -0.02 | -0.05 | 0.39 | -0.40 | 0.12 | 0.00 |
| H24 | -1.34 | 1.65 | 2.19 | 0.03 | 0.01 | 0.01 | -0.48 | 0.10 | -0.32 | 0.01 |
| H25 | -0.91 | 0.04 | 2.84 | -0.02 | 0.00 | 0.07 | 0.49 | 1.11 | -1.05 | 0.04 |
| H26 | 0.70 | 2.54 | 3.13 | -0.01 | 0.09 | -0.03 | -0.98 | -2.94 | 0.58 | 0.14 |
| H27 | -0.13 | 1.72 | 4.30 | 0.04 | 0.00 | -0.01 | -0.29 | -0.40 | -0.28 | 0.00 |

Sum of the work: 1.62 eV. Energy above the relaxed shape: 1.62 eV

# CC(=O)[C@H]1C(=O)N[C@H]1B(O)O

| atom | x (Å) | y (Å) | z (Å) | dx (Å) | dy (Å) | dz (Å) | Fx (eV/Å) | Fy (eV/Å) | Fz (eV/Å) | work (eV) |
| --- | --- | --- | --- | --- | --- | --- | --- | --- | --- | --- |
| C1 | 1.10 | 2.28 | -1.19 | -0.03 | 0.12 | -0.02 | 8.11 | -3.65 | 2.27 | 0.36 |
| C2 | 0.90 | 1.17 | -0.28 | 0.05 | 0.22 | 0.05 | -2.61 | -6.19 | 0.26 | 0.74 |
| O3 | 1.67 | 0.30 | 0.09 | -0.04 | 0.12 | 0.06 | 1.95 | 1.18 | 0.16 | -0.04 |
| C4 | -0.60 | 0.57 | 0.02 | -0.01 | -0.13 | 0.01 | 1.19 | 6.79 | 1.11 | 0.44 |
| C5 | -1.37 | 0.06 | -1.12 | -0.01 | 0.00 | 0.06 | -1.64 | 1.00 | -5.43 | 0.15 |
| O6 | -1.71 | 0.44 | -2.33 | 0.00 | 0.01 | -0.06 | 1.64 | -1.19 | 5.12 | 0.16 |
| N7 | -1.64 | -1.07 | -0.49 | -0.15 | 0.05 | 0.01 | 6.39 | 5.89 | 4.46 | 0.31 |
| C8 | -0.90 | -0.62 | 0.94 | 0.01 | -0.01 | 0.17 | -0.50 | 0.19 | -5.24 | 0.45 |
| B9 | 0.38 | -1.42 | 1.36 | 0.07 | 0.03 | -0.01 | -3.56 | -1.45 | -5.39 | 0.12 |
| O10 | 0.75 | -1.19 | 2.51 | 0.02 | -0.08 | -0.10 | 4.64 | -0.33 | 8.78 | 0.38 |
| O11 | 0.72 | -2.52 | 0.69 | -0.06 | 0.05 | -0.07 | 0.40 | -2.46 | -3.89 | -0.06 |
| H12 | 0.79 | 3.02 | -0.63 | -0.09 | -0.04 | -0.02 | -0.85 | 4.94 | 2.19 | 0.08 |
| H13 | 0.54 | 2.14 | -1.95 | 0.05 | 0.00 | 0.10 | -3.98 | -0.81 | -5.38 | 0.37 |
| H14 | 2.28 | 2.14 | -1.50 | 0.10 | -0.05 | -0.05 | -2.95 | 1.26 | 0.85 | 0.20 |
| H15 | -0.97 | 1.58 | 0.42 | 0.12 | -0.02 | 0.05 | -0.69 | -1.28 | -0.36 | 0.04 |
| H16 | -2.17 | -1.73 | -0.72 | -0.01 | 0.12 | -0.06 | -5.85 | -7.18 | -2.44 | 0.33 |
| H17 | -1.74 | -0.41 | 1.52 | -0.07 | 0.02 | -0.01 | -0.48 | 0.21 | 1.47 | -0.01 |
| H18 | 1.42 | -1.83 | 2.99 | -0.05 | -0.17 | 0.09 | -1.93 | 1.95 | -1.83 | 0.20 |
| H19 | 0.41 | -2.71 | -0.28 | -0.04 | -0.05 | -0.15 | 0.76 | 1.15 | 3.29 | 0.29 |

Sum of the work: 4.51 eV. Energy above the relaxed shape: 4.61 eV

# C=CCN[C@H](SC)C(=O)O

| atom | x (Å) | y (Å) | z (Å) | dx (Å) | dy (Å) | dz (Å) | Fx (eV/Å) | Fy (eV/Å) | Fz (eV/Å) | work (eV) |
| --- | --- | --- | --- | --- | --- | --- | --- | --- | --- | --- |
| C1 | -2.45 | -2.55 | -1.04 | 0.03 | 0.06 | -0.02 | -1.65 | -5.63 | -0.32 | 0.19 |
| C2 | -2.08 | -1.34 | -0.75 | 0.02 | 0.02 | 0.01 | -3.55 | 0.02 | -4.45 | 0.06 |
| C3 | -1.17 | -1.01 | 0.17 | -0.05 | -0.01 | -0.14 | 3.87 | 2.48 | 8.46 | 0.70 |
| N4 | 0.07 | -0.22 | -0.24 | 0.06 | 0.06 | 0.03 | -6.97 | -5.24 | -8.12 | 0.49 |
| C5 | 0.88 | 0.00 | 0.70 | -0.10 | -0.13 | 0.00 | 6.22 | 4.65 | 3.14 | 0.61 |
| S6 | 0.51 | 1.62 | 1.54 | -0.02 | -0.06 | 0.00 | 0.03 | 1.30 | 0.21 | 0.04 |
| C7 | 0.46 | 2.86 | 0.11 | 0.01 | 0.10 | 0.01 | 0.32 | -3.68 | -2.61 | 0.20 |
| C8 | 2.34 | 0.25 | 0.06 | -0.02 | 0.04 | 0.03 | -1.34 | -3.21 | -0.72 | 0.06 |
| O9 | 2.68 | -0.32 | -0.96 | 0.06 | 0.06 | 0.02 | -0.85 | 0.19 | -0.24 | 0.02 |
| O10 | 3.23 | 0.88 | 0.72 | -0.05 | -0.05 | 0.04 | 1.34 | 2.10 | 2.24 | 0.04 |
| H11 | -2.13 | -3.46 | -0.41 | -0.04 | -0.02 | 0.05 | 0.04 | 1.65 | -1.06 | 0.04 |
| H12 | -3.21 | -2.95 | -1.84 | -0.01 | -0.12 | -0.04 | 1.32 | 1.56 | 1.42 | 0.13 |
| H13 | -2.62 | -0.62 | -1.32 | -0.12 | -0.09 | 0.03 | 0.14 | 1.07 | -0.39 | 0.06 |
| H14 | -1.58 | -0.32 | 1.01 | 0.01 | 0.01 | -0.02 | 0.07 | -0.90 | -1.42 | -0.01 |
| H15 | -0.93 | -1.95 | 0.84 | -0.12 | -0.05 | -0.01 | 0.26 | 1.36 | -1.39 | 0.04 |
| H16 | 0.40 | -0.94 | -0.95 | -0.08 | -0.11 | 0.03 | 0.69 | 1.74 | 0.64 | 0.11 |
| H17 | 0.88 | -0.70 | 1.48 | -0.21 | -0.12 | -0.05 | 0.63 | -1.18 | 1.83 | 0.04 |
| H18 | 0.03 | 3.80 | 0.44 | -0.01 | 0.09 | 0.00 | 0.04 | -0.04 | -0.02 | 0.00 |
| H19 | 1.43 | 2.92 | -0.54 | 0.00 | 0.00 | -0.20 | -1.27 | 0.32 | 1.82 | 0.18 |
| H20 | -0.21 | 2.24 | -0.65 | 0.01 | -0.07 | -0.01 | 0.72 | 1.75 | 1.52 | 0.07 |
| H21 | 2.83 | 1.35 | 1.49 | 0.00 | -0.05 | 0.09 | -0.05 | -0.32 | -0.54 | 0.02 |

Sum of the work: 3.10 eV. Energy above the relaxed shape: 2.99 eV

# O[C@H](/C=C/c1ccco1)C1CCC1

| atom | x (Å) | y (Å) | z (Å) | dx (Å) | dy (Å) | dz (Å) | Fx (eV/Å) | Fy (eV/Å) | Fz (eV/Å) | work (eV) |
| --- | --- | --- | --- | --- | --- | --- | --- | --- | --- | --- |
| O1 | 2.19 | 0.50 | -0.49 | 0.00 | 0.00 | 0.00 | 0.81 | 0.77 | -1.07 | 0.00 |
| C2 | 1.52 | -0.61 | -0.01 | 0.03 | 0.03 | 0.02 | -1.85 | -0.76 | -1.28 | 0.05 |
| C3 | 0.12 | -0.74 | -0.65 | -0.02 | 0.04 | 0.01 | 1.02 | -2.45 | 1.02 | 0.05 |
| C4 | -0.48 | 0.19 | -1.35 | -0.01 | 0.01 | 0.01 | -0.56 | 1.64 | -0.93 | -0.01 |
| C5 | -1.79 | 0.08 | -1.94 | 0.00 | 0.02 | 0.01 | -0.63 | -1.11 | 0.20 | 0.01 |
| C6 | -2.58 | 0.94 | -2.63 | -0.03 | 0.00 | 0.03 | 0.26 | 0.79 | -0.38 | 0.01 |
| C7 | -3.80 | 0.27 | -2.95 | -0.03 | 0.01 | 0.02 | 0.79 | -0.93 | 0.50 | 0.01 |
| C8 | -3.64 | -0.99 | -2.43 | 0.02 | -0.01 | 0.00 | -1.23 | 0.77 | -0.63 | 0.02 |
| O9 | -2.48 | -1.13 | -1.80 | -0.02 | -0.01 | 0.00 | 1.40 | 0.76 | 0.27 | 0.02 |
| C10 | 1.35 | -0.53 | 1.46 | 0.00 | -0.01 | -0.02 | 0.91 | 1.43 | 1.45 | 0.02 |
| C11 | 2.61 | -0.29 | 2.34 | -0.01 | -0.02 | 0.01 | -0.08 | 0.94 | -0.39 | 0.01 |
| C12 | 1.79 | 0.67 | 3.24 | 0.02 | 0.00 | 0.02 | -0.02 | 0.42 | -0.52 | 0.01 |
| C13 | 0.77 | 0.80 | 2.06 | 0.01 | 0.02 | -0.01 | -0.95 | -0.55 | 0.27 | 0.01 |
| H14 | 2.35 | 0.38 | -1.45 | 0.03 | -0.02 | -0.01 | -0.20 | 0.09 | 1.05 | 0.01 |
| H15 | 2.06 | -1.52 | -0.25 | -0.01 | 0.02 | -0.01 | 0.24 | -0.35 | -0.05 | 0.00 |
| H16 | -0.38 | -1.73 | -0.54 | -0.01 | 0.00 | -0.04 | 0.48 | 0.93 | 0.11 | 0.00 |
| H17 | 0.03 | 1.15 | -1.50 | 0.01 | 0.02 | 0.01 | -0.25 | -0.24 | 0.06 | 0.00 |
| H18 | -2.25 | 1.94 | -2.92 | 0.02 | 0.00 | 0.00 | -0.31 | -0.32 | 0.15 | 0.00 |
| H19 | -4.64 | 0.63 | -3.51 | -0.03 | -0.01 | 0.01 | -0.21 | 0.11 | -0.11 | 0.00 |
| H20 | -4.30 | -1.84 | -2.42 | 0.00 | -0.01 | -0.02 | 0.04 | -0.04 | 0.03 | 0.00 |
| H21 | 0.81 | -1.37 | 1.82 | 0.00 | 0.02 | -0.03 | -0.54 | -0.71 | 0.17 | 0.01 |
| H22 | 3.32 | 0.29 | 1.73 | -0.03 | 0.00 | -0.03 | -0.06 | -0.21 | 0.25 | 0.00 |
| H23 | 3.12 | -1.12 | 2.80 | 0.03 | 0.01 | 0.01 | 0.10 | -0.43 | 0.11 | 0.00 |
| H24 | 2.28 | 1.60 | 3.61 | 0.04 | 0.02 | 0.03 | -0.28 | -0.62 | -0.34 | 0.02 |
| H25 | 1.34 | 0.16 | 4.08 | -0.01 | 0.03 | 0.01 | -0.04 | -0.15 | 0.16 | 0.00 |
| H26 | 0.98 | 1.64 | 1.41 | -0.01 | 0.01 | -0.01 | 0.02 | 0.02 | 0.04 | 0.00 |
| H27 | -0.33 | 0.76 | 2.30 | -0.03 | -0.03 | -0.01 | 1.14 | 0.20 | -0.14 | 0.02 |

Sum of the work: 0.29 eV. Energy above the relaxed shape: 0.30 eV

# CSCN(C=O)Cc1ccc(F)cc1

| atom | x (Å) | y (Å) | z (Å) | dx (Å) | dy (Å) | dz (Å) | Fx (eV/Å) | Fy (eV/Å) | Fz (eV/Å) | work (eV) |
| --- | --- | --- | --- | --- | --- | --- | --- | --- | --- | --- |
| C1 | 3.64 | 0.58 | 1.67 | 0.00 | 0.00 | 0.00 | 0.02 | 0.02 | -0.01 | 0.00 |
| S2 | 3.11 | 0.28 | -0.03 | 0.00 | 0.00 | 0.00 | 0.00 | 0.00 | 0.00 | 0.00 |
| C3 | 1.64 | -0.72 | 0.33 | 0.00 | 0.00 | 0.00 | 0.00 | -0.01 | 0.03 | 0.00 |
| N4 | 0.61 | -0.03 | 1.05 | 0.00 | 0.00 | 0.00 | 0.02 | -0.01 | 0.02 | 0.00 |
| C5 | 0.28 | -0.39 | 2.32 | 0.00 | 0.00 | 0.00 | -0.04 | 0.02 | 0.02 | 0.00 |
| O6 | -0.61 | 0.11 | 2.97 | 0.00 | 0.00 | 0.00 | 0.03 | -0.02 | -0.02 | 0.00 |
| C7 | -0.13 | 1.02 | 0.37 | 0.00 | 0.00 | 0.00 | 0.00 | 0.00 | -0.05 | 0.00 |
| C8 | -1.11 | 0.46 | -0.62 | 0.00 | 0.00 | 0.00 | 0.03 | 0.01 | 0.03 | 0.00 |
| C9 | -2.26 | -0.19 | -0.17 | 0.00 | 0.00 | 0.00 | -0.04 | -0.01 | 0.06 | 0.00 |
| C10 | -3.16 | -0.75 | -1.07 | 0.00 | 0.00 | 0.00 | 0.29 | 0.18 | 0.40 | 0.00 |
| C11 | -2.89 | -0.65 | -2.42 | 0.00 | 0.00 | 0.00 | 3.22 | 2.00 | 3.20 | 0.00 |
| F12 | -3.69 | -1.15 | -3.22 | 0.07 | 0.04 | 0.07 | -3.88 | -2.41 | -3.90 | 0.32 |
| C13 | -1.76 | -0.02 | -2.91 | 0.00 | 0.00 | 0.00 | 0.35 | 0.21 | 0.27 | 0.00 |
| C14 | -0.87 | 0.54 | -1.99 | 0.00 | 0.00 | 0.00 | 0.00 | 0.00 | -0.04 | 0.00 |
| H15 | 2.86 | 1.11 | 2.22 | 0.00 | 0.00 | 0.00 | -0.01 | 0.00 | 0.01 | 0.00 |
| H16 | 3.89 | -0.35 | 2.16 | 0.00 | 0.00 | 0.00 | 0.00 | -0.01 | 0.00 | 0.00 |
| H17 | 4.52 | 1.21 | 1.62 | 0.00 | 0.00 | 0.00 | -0.01 | -0.01 | 0.00 | 0.00 |
| H18 | 1.27 | -1.05 | -0.64 | 0.00 | 0.00 | 0.00 | 0.00 | 0.00 | -0.01 | 0.00 |
| H19 | 1.94 | -1.60 | 0.90 | 0.00 | 0.00 | 0.00 | -0.01 | 0.01 | -0.01 | 0.00 |
| H20 | 0.93 | -1.19 | 2.70 | 0.00 | 0.00 | 0.00 | 0.01 | -0.01 | 0.00 | 0.00 |
| H21 | 0.59 | 1.67 | -0.13 | 0.00 | 0.00 | 0.00 | -0.01 | -0.01 | 0.01 | 0.00 |
| H22 | -0.64 | 1.59 | 1.14 | 0.00 | 0.00 | 0.00 | -0.01 | 0.01 | 0.02 | 0.00 |
| H23 | -2.45 | -0.25 | 0.89 | 0.00 | 0.00 | 0.00 | 0.01 | 0.01 | -0.01 | 0.00 |
| H24 | -4.06 | -1.25 | -0.74 | 0.00 | 0.00 | 0.00 | -0.01 | -0.01 | -0.02 | 0.00 |
| H25 | -1.59 | 0.03 | -3.97 | 0.00 | 0.00 | 0.00 | -0.02 | 0.00 | 0.00 | 0.00 |
| H26 | 0.02 | 1.04 | -2.35 | 0.00 | 0.00 | 0.00 | 0.03 | 0.02 | 0.01 | 0.00 |

Sum of the work: 0.32 eV. Energy above the relaxed shape: 0.29 eV